Enthalpies of homolysis (calculated, isolated molecules, 298.15 K, some bonds left out, ±0.6 kcal/mol)

**COCn1cncc1[Si](C)(C)CC(F)(F)F**

bond	radicals formed	enthalpy of homolysis (kcal/mol)
C-F	COCn1cncc1[Si](C)(C)C[C](F)F + [F]	127.0
C-H	COCn1[c]ncc1[Si](C)(C)CC(F)(F)F + [H]	116.6
C-H	COCn1cn[c]c1[Si](C)(C)CC(F)(F)F + [H]	116.6
C-Si	COCn1[c]cnc1 + C[Si](C)CC(F)(F)F	116.0
C-H	COCn1cncc1[Si](C)(C)[CH]C(F)(F)F + [H]	101.2
C-H	[CH2][Si](C)(CC(F)(F)F)c1cncn1COC + [H]	101.2
C-C	[CH2][Si](C)(C)c1cncn1COC + F[C](F)F	100.1
C-H	[CH2]OCn1cncc1[Si](C)(C)CC(F)(F)F + [H]	98.3
C-H	CO[CH]n1cncc1[Si](C)(C)CC(F)(F)F + [H]	94.5
C-Si	COCn1cncc1[Si](C)C + [CH2]C(F)(F)F	94.3
C-Si	COCn1cncc1[Si](C)CC(F)(F)F + [CH3]	92.6
C-O	[CH3] + C[Si](C)(CC(F)(F)F)c1cncn1C[O]	86.1
C-N	[CH2]OC + C[Si](C)(CC(F)(F)F)C1=CN=C[N]1	84.3
C-O	C[O] + [CH2]n1cncc1[Si](C)(C)CC(F)(F)F	83.9

**CON(c1cnn(C)c1)C(O)C(F)(F)C(C)=O**

bond	radicals formed	enthalpy of homolysis (kcal/mol)
C-H	CON(c1[c]n(C)nc1)C(O)C(F)(F)C(C)=O + [H]	120.1
C-H	CON(c1[c]nn(C)c1)C(O)C(F)(F)C(C)=O + [H]	118.2
O-H	CON(c1cnn(C)c1)C([O])C(F)(F)C(C)=O + [H]	110.1
C-F	CON(c1cnn(C)c1)C(O)[C](F)C(C)=O + [F]	107.6
C-H	[CH2]ON(c1cnn(C)c1)C(O)C(F)(F)C(C)=O + [H]	98.4
C-H	[CH2]C(=O)C(F)(F)C(O)N(OC)c1cnn(C)c1 + [H]	96.3
C-H	[CH2]n1cc(N(OC)C(O)C(F)(F)C(C)=O)cn1 + [H]	94.5
C-H	CON([C](O)C(F)(F)C(C)=O)c1cnn(C)c1 + [H]	94.3
C-O	CON([CH]C(F)(F)C(C)=O)c1cnn(C)c1 + [OH]	92.2
C-N	CO[N]C(O)C(F)(F)C(C)=O + Cn1c[c]cn1	89.1
C-C	CON(c1cnn(C)c1)C(O)C(F)(F)[C]=O + [CH3]	87.3
C-C	CON(c1cnn(C)c1)C(O)[C](F)F + C[C]=O	83.7
C-N	CON(C1=C[N]N=C1)C(O)C(F)(F)C(C)=O + [CH3]	82.4
C-C	CON([CH]O)c1cnn(C)c1 + CC(=O)[C](F)F	81.0
C-N	CO[N]c1cnn(C)c1 + CC(=O)C(F)(F)[CH]O	55.9
C-O	[CH3] + CC(=O)C(F)(F)C(O)N([O])c1cnn(C)c1	49.7
N-O	C[O] + CC(=O)C(F)(F)C(O)[N]c1cnn(C)c1	40.4

**CON=CC(C(=O)OC)(C(=O)OC)P(C)c1nc(O)n(C#N)n1**

bond	radicals formed	enthalpy of homolysis (kcal/mol)
C-O	CON=CC(C(=O)OC)(C(=O)OC)P(C)c1n[c]n(C#N)n1 + [OH]	122.2
C-H	CON=[C]C(C(=O)OC)(C(=O)OC)P(C)c1nc(O)n(C#N)n1 + [H]	106.3
C-O	CON=CC([C]=O)(C(=O)OC)P(C)c1nc(O)n(C#N)n1 + C[O]	101.6
C-H	[CH2]OC(=O)C(C=NOC)(C(=O)OC)P(C)c1nc(O)n(C#N)n1 + [H]	100.2
C-H	[CH2]P(c1nc(O)n(C#N)n1)C(C=NOC)(C(=O)OC)C(=O)OC + [H]	99.3
C-N	CON=CC(C(=O)OC)(C(=O)OC)P(C)C1=N[N]C(O)=N1 + [C]#N	99.2
C-H	[CH2]ON=CC(C(=O)OC)(C(=O)OC)P(C)c1nc(O)n(C#N)n1 + [H]	97.5
C-P	CON=CC([P]C)(C(=O)OC)C(=O)OC + N#Cn1n[c]nc1O	94.4
C-O	CON=CC(C([O])=O)(C(=O)OC)P(C)c1nc(O)n(C#N)n1 + [CH3]	90.2
O-H	CON=CC(C(=O)OC)(C(=O)OC)P(C)c1nc([O])n(C#N)n1 + [H]	87.5
C-C	[CH]=NOC + COC(=O)[C](C(=O)OC)P(C)c1nc(O)n(C#N)n1	86.7
C-P	CON=CC([P]c1nc(O)n(C#N)n1)(C(=O)OC)C(=O)OC + [CH3]	75.4
C-C	CON=C[C](C(=O)OC)P(C)c1nc(O)n(C#N)n1 + CO[C]=O	71.5
C-O	[CH3] + COC(=O)C(C=N[O])(C(=O)OC)P(C)c1nc(O)n(C#N)n1	63.9
N-O	C[O] + COC(=O)C(C=[N])(C(=O)OC)P(C)c1nc(O)n(C#N)n1	54.9
C-P	CON=C[C](C(=O)OC)C(=O)OC + C[P]c1nc(O)n(C#N)n1	52.9

**CON=Cc1ccco1**

bond	radicals formed	enthalpy of homolysis (kcal/mol)
C-C	[CH]=NOC + [c]1ccco1	121.1
C-H	CON=Cc1[c]cco1 + [H]	120.2
C-H	CON=Cc1c[c]co1 + [H]	120.0
C-H	CON=Cc1cc[c]o1 + [H]	119.8
C-H	CON=[C]c1ccco1 + [H]	107.0
C-H	[CH2]ON=Cc1ccco1 + [H]	97.9
C-O	[CH3] + [O]N=Cc1ccco1	63.0
N-O	C[O] + [N]=Cc1ccco1	56.5

**CON=Cn1ccnc1**

bond	radicals formed	enthalpy of homolysis (kcal/mol)
C-H	CON=Cn1[c]cnc1 + [H]	120.6
C-H	CON=Cn1c[c]nc1 + [H]	118.0
C-H	CON=Cn1[c]ncc1 + [H]	117.0
C-H	[CH2]ON=Cn1ccnc1 + [H]	98.0
C-N	[CH]=NOC + C1=CN=C[N]1	89.3
C-O	[CH3] + [O]N=Cn1ccnc1	66.2
N-O	C[O] + [N]=Cn1ccnc1	56.1